Calculated reaction enthalpies from bond strengths (isolated molecules, 298.15 K, bond dissociation enthalpies in kJ/mol, machine-learned potential, ±2 kJ/mol):

c1ccc(Oc2ccc(-c3cccs3)cc2)cc1 + N (ammonia) -> Nc1cccs1 (2-aminothiophene) + c1ccc(Oc2ccccc2)cc1 (phenoxybenzene); broken C-C in c1ccc(Oc2ccc(-c3cccs3)cc2)cc1 520, N-H in N (ammonia) 449; formed C-N in Nc1cccs1 (2-aminothiophene) 438, C-H in c1ccc(Oc2ccccc2)cc1 (phenoxybenzene) 475; ΔH 969 - 913 = 56 kJ/mol

COCN(C)C(=O)CS(C)=O + Br (hydrogen bromide) -> CS(=O)CC(=O)Br + CNCOC; broken C-N in COCN(C)C(=O)CS(C)=O 397, Br-H in Br (hydrogen bromide) 365; formed C-Br in CS(=O)CC(=O)Br 283, N-H in CNCOC 403; ΔH 762 - 686 = 76 kJ/mol

CCNC(=O)CC(=O)O + F (hydrogen fluoride) -> CCNF + O=CCC(=O)O; broken N-C in CCNC(=O)CC(=O)O 419, F-H in F (hydrogen fluoride) 570; formed N-F in CCNF 296, C-H in O=CCC(=O)O 377; ΔH 989 - 673 = 316 kJ/mol

COc1ccc(CC(=O)OC(=O)CC2CO2)cc1 + Cl (hydrogen chloride) -> COc1ccc(CCl)cc1 + O=COC(=O)CC1CO1; broken C-C in COc1ccc(CC(=O)OC(=O)CC2CO2)cc1 327, Cl-H in Cl (hydrogen chloride) 431; formed C-Cl in COc1ccc(CCl)cc1 300, C-H in O=COC(=O)CC1CO1 409; ΔH 758 - 709 = 49 kJ/mol

O=C(O)c1ccnnn1 + ClCl (chlorine) -> O=C(O)Cl + Clc1ccnnn1; broken C-C in O=C(O)c1ccnnn1 417, Cl-Cl in ClCl (chlorine) 242; formed C-Cl in O=C(O)Cl 352, C-Cl in Clc1ccnnn1 381; ΔH 659 - 733 = -74 kJ/mol

COCN1CCN=N1 + OO (hydrogen peroxide) -> OCN1CCN=N1 + COO (methyl hydroperoxide); broken C-O in COCN1CCN=N1 345, O-O in OO (hydrogen peroxide) 210; formed C-O in OCN1CCN=N1 385, O-O in COO (methyl hydroperoxide) 184; ΔH 555 - 569 = -14 kJ/mol